Conformers (computed, isolated molecules, atoms numbered as in the SMILES, hydrogens last, ±0.4 kJ/mol)

O/N=C\Cc1ccco1:

conformer	shape	energy above the lowest (kJ/mol)
1	H10-O1-N2-C3 -180°; N2-C3-C4-C5 -176°; C3-C4-C5-C6 117°	0.0
2	H10-O1-N2-C3 -180°; N2-C3-C4-C5 -111°; C3-C4-C5-C6 106°	3.2

O/N=C/Cc1cccs1:

conformer	shape	energy above the lowest (kJ/mol)
1	H10-O1-N2-C3 -180°; N2-C3-C4-C5 -121°; C3-C4-C5-C6 -121°	0.0
2	H10-O1-N2-C3 180°; N2-C3-C4-C5 -118°; C3-C4-C5-C6 82°	1.7